A distorted molecule, calculated forces (eV/Å, ±0.009) and positions (Å). Atoms in the order of the SMILES, hydrogens last

C#C[C@@H](C=O)/C=C/F:

Energy above the relaxed shape: 0.806 eV

13
forces, positions
C -1.851 1.935 1.080 -0.767 1.804 1.415
C 2.121 -1.868 -0.301 -0.187 0.946 0.848
C -2.416 -1.589 -1.994 0.696 -0.123 0.400
C -1.543 -1.529 2.070 0.159 -1.492 0.987
O 0.785 1.299 -1.014 0.801 -2.394 1.498
C 0.678 -0.512 1.768 0.538 -0.302 -1.149
C 2.447 -1.408 1.371 -0.403 0.323 -1.847
F -0.887 0.179 -1.891 -0.450 0.091 -3.121
H 0.148 0.058 -0.013 -1.417 2.521 1.856
H 0.725 0.131 0.452 1.724 0.009 0.635
H 1.529 1.683 -1.220 -0.990 -1.756 1.142
H -0.326 0.386 -0.295 1.208 -1.066 -1.547
H -1.412 1.232 -0.010 -1.001 1.033 -1.380